# Bonds broken and formed, computed (gas phase, 298.15 K, bond dissociation enthalpies in kcal/mol, ±0.5 kcal/mol)

CN(C)CC=CCCl + Br → CN(C)CC=CC(Cl)Br + [H][H]
Broken: C-H in CN(C)CC=CCCl 85.0, Br-H in Br 87.2
Formed: C-Br in CN(C)CC=CC(Cl)Br 52.1, H-H in [H][H] 104.1
ΔH = 172.2 - 156.2 = 16.0 kcal/mol

CCCCCCC#N + ClCl → Cl + CCCCCC(Cl)C#N
Broken: H-C in CCCCCCC#N 93.2, Cl-Cl in ClCl 57.8
Formed: H-Cl in Cl 103.0, C-Cl in CCCCCC(Cl)C#N 72.0
ΔH = 151.0 - 175.0 = -24.0 kcal/mol

OCC(O)CO + S → OCC(S)CO + O
Broken: C-O in OCC(O)CO 99.1, S-H in S 90.9
Formed: C-S in OCC(S)CO 77.5, O-H in O 118.6
ΔH = 190.0 - 196.1 = -6.1 kcal/mol

CC(C)CC(=O)C(=O)O + N → CC(C)CC(N)=O + O=CO
Broken: C-C in CC(C)CC(=O)C(=O)O 81.0, N-H in N 107.2
Formed: C-N in CC(C)CC(N)=O 98.4, C-H in O=CO 98.4
ΔH = 188.2 - 196.8 = -8.6 kcal/mol